Relaxed molecules: calculated positions (pm); atoms in no particular order

Positions:
C1 -184.9 103.5 85.9
H2 -289.2 -217.5 -31.0
C3 34.2 49.2 13.9
C4 259.3 13.5 -51.2
C5 -11.7 -73.4 -29.3
H6 -16.7 236.5 106.7
F7 275.0 -100.8 15.0
C8 -148.0 -98.3 -10.2
O9 -195.0 -217.2 -51.9
H10 50.2 -148.4 -75.5
F11 232.1 -16.8 -177.9
N12 -233.7 -14.6 45.1
C13 -52.8 140.6 72.8
H14 -256.3 171.0 131.0
O15 164.8 92.7 4.3
F16 372.8 80.2 -47.5

Bonds of each atom but hydrogen, with their lengths:
C1: N12 134.1, C13 137.8, H14 108.1
C3: C5 137.9, C13 139.3, O15 138.0
C4: F7 133.0, F11 133.1, O15 135.2, F16 131.7
C5: C3 137.9, C8 139.9, H10 107.7
F7: C4 133.0
C8: C5 139.9, O9 134.5, N12 131.9
O9: H2 96.5, C8 134.5
F11: C4 133.1
N12: C1 134.1, C8 131.9
C13: C1 137.8, C3 139.3, H6 107.9
O15: C3 138.0, C4 135.2
F16: C4 131.7

Aromatic bonds: C1:N12, C1:C13, C3:C5, C3:C13, C5:C8, C8:N12

SMILES: Oc1cc(OC(F)(F)F)ccn1

Atoms in the order of the SMILES: O9, C8, C5, C3, O15, C4, F7, F16, F11, C13, C1, N12

Positions:
H1 4.7 -113.5 238.9
H2 -22.8 -1.0 -300.9
O3 101.4 -294.4 49.8
C4 -0.6 42.0 92.0
O5 5.3 59.1 -49.4
C6 -95.2 69.8 -261.4
H7 -92.1 87.3 130.7
O8 136.2 115.8 271.3
H9 -55.7 169.8 -277.7
H10 -190.5 58.2 -311.6
N11 115.5 -175.9 74.0
H12 181.0 171.1 81.7
O13 218.4 -111.8 58.4
C14 117.6 115.8 152.5
C15 -113.0 46.5 -114.8
C16 -2.9 -103.8 130.7
H17 -91.1 -155.1 94.2
O18 -215.9 20.1 -58.6

Bonds of each atom but hydrogen, with their lengths:
O3: N11 121.8
C4: O5 142.6, H7 109.2, C14 151.9, C16 150.9
O5: C4 142.6, C15 135.8
C6: H2 108.7, H9 108.7, H10 108.3, C15 149.5
O8: C14 120.2
N11: O3 121.8, O13 122.2, C16 149.8
O13: N11 122.2
C14: C4 151.9, O8 120.2, H12 110.0
C15: O5 135.8, C6 149.5, O18 120.2
C16: H1 108.9, C4 150.9, N11 149.8, H17 108.4
O18: C15 120.2

Double bonds: O3=N11, O8=C14, C15=O18

SMILES: CC(=O)O[C@H](C=O)C[N+](=O)[O-]

Atoms in the order of the SMILES: C6, C15, O18, O5, C4, C14, O8, C16, N11, O3, O13

Positions:
H1 -94.7 192.2 603.6
H2 110.7 -216.1 -619.6
H3 182.2 -115.1 -141.3
H4 49.5 5.1 -529.5
C5 113.3 -39.7 -329.6
H6 167.3 162.3 -284.2
H7 3.5 143.1 -342.4
C8 29.9 99.4 -139.8
C9 78.9 98.3 -277.5
O10 -232.5 90.0 486.7
C11 183.2 -290.5 -431.7
C12 -33.9 105.5 347.0
C13 203.3 -261.5 -297.2
H14 245.7 -336.1 -231.5
H15 -78.6 14.7 603.8
C16 -171.3 93.3 365.5
C17 93.1 -69.5 -464.2
C18 -149.4 97.8 600.8
C19 -255.8 83.5 254.7
H20 209.8 -387.6 -470.9
H21 -362.1 74.2 271.4
H22 -268.7 77.3 41.5
H23 124.9 116.7 203.6
C24 -11.7 98.7 -26.3
C25 18.1 107.4 217.8
H26 33.3 113.4 431.0
C27 168.2 -136.9 -246.4
H28 -215.7 91.8 686.4
C29 -203.3 85.3 127.0
C30 127.7 -194.2 -515.1
C31 -64.9 97.3 106.4

Bonds of each atom but hydrogen, with their lengths:
C5: C9 151.5, C17 139.3, C27 139.2
C8: C9 146.2, C24 120.9
C9: C5 151.5, H6 109.3, H7 109.1, C8 146.2
O10: C16 135.8, C18 141.4
C11: C13 139.1, H20 108.0, C30 139.0
C12: C16 139.2, C25 139.3, H26 107.9
C13: C11 139.1, H14 108.1, C27 139.1
C16: O10 135.8, C12 139.2, C19 139.7
C17: H4 108.3, C5 139.3, C30 139.1
C18: H1 109.1, O10 141.4, H15 109.2, H28 108.4
C19: C16 139.7, H21 108.0, C29 138.1
C24: C8 120.9, C31 143.0
C25: C12 139.3, H23 108.1, C31 139.3
C27: H3 108.2, C5 139.2, C13 139.1
C29: C19 138.1, H22 107.9, C31 140.4
C30: H2 108.1, C11 139.0, C17 139.1
C31: C24 143.0, C25 139.3, C29 140.4

Triple bond: C8#C24
Aromatic bonds: C5:C17, C5:C27, C11:C13, C11:C30, C12:C16, C12:C25, C13:C27, C16:C19, C17:C30, C19:C29, C25:C31, C29:C31

SMILES: COc1ccc(C#CCc2ccccc2)cc1

Atoms in the order of the SMILES: C18, O10, C16, C19, C29, C31, C24, C8, C9, C5, C17, C30, C11, C13, C27, C25, C12

Positions:
C1 28.4 104.6 25.4
F2 13.8 -184.6 -154.3
C3 -32.6 24.7 -62.3
F4 -174.3 -159.9 -47.0
H5 32.1 211.0 7.5
C6 -43.4 -122.5 -47.6
H7 145.0 171.6 213.0
S8 106.4 50.3 173.1
H9 -78.2 66.8 -150.9
H10 2.9 -161.9 42.8

Bonds of each atom but hydrogen, with their lengths:
C1: C3 133.4, H5 108.0, S8 175.6
F2: C6 136.1
C3: C1 133.4, C6 148.3, H9 108.2
F4: C6 136.1
C6: F2 136.1, C3 148.3, F4 136.1, H10 108.9
S8: C1 175.6, H7 133.4

Double bond: C1=C3

SMILES: FC(F)/C=C\S

Atoms in the order of the SMILES: F4, C6, F2, C3, C1, S8

Positions:
C1 37.6 147.4 -278.4
C2 17.5 43.4 200.3
C3 130.3 -150.3 -255.6
O4 139.9 207.3 -256.1
H5 126.3 50.6 197.9
C6 -7.1 -90.4 -257.0
C7 -25.9 -68.7 298.4
H8 204.6 -79.0 -291.8
H9 68.7 41.9 461.6
C10 -110.3 -147.7 -319.3
H11 -126.7 -102.6 274.7
H12 -106.4 29.9 485.9
H13 -17.4 162.4 -373.0
H14 143.9 52.8 -42.7
H15 13.5 238.8 315.6
C16 36.0 46.2 -49.1
H17 159.1 -177.7 -154.1
C18 -23.8 43.2 -186.5
H19 -208.7 -102.9 -317.9
C20 -39.9 145.1 302.3
H21 -145.6 36.8 54.1
H22 39.4 -155.1 308.4
H23 -98.6 -241.3 -372.1
H24 -144.5 166.3 279.8
H25 -130.8 64.8 -181.4
H26 134.2 -239.4 -317.9
C27 -37.2 42.0 62.3
C28 -27.7 36.5 411.3

Bonds of each atom but hydrogen, with their lengths:
C1: O4 120.6, H13 110.4, C18 151.9
C2: H5 109.1, C7 155.2, C20 155.1, C27 148.5
C3: C6 149.9, H8 109.2, H17 109.0, H26 108.8
O4: C1 120.6
C6: C3 149.9, C10 133.5, C18 152.0
C7: C2 155.2, H11 109.0, H22 108.8, C28 154.3
C10: C6 133.5, H19 108.1, H23 108.1
C16: H14 108.3, C18 149.9, C27 133.4
C18: C1 151.9, C6 152.0, C16 149.9, H25 109.3
C20: C2 155.1, H15 108.7, H24 109.1, C28 154.3
C27: C2 148.5, C16 133.4, H21 108.8
C28: C7 154.3, H9 108.9, H12 108.6, C20 154.3

Double bonds: C1=O4, C6=C10, C16=C27

SMILES: C=C(C)[C@H](C=O)/C=C/C1CCC1

Atoms in the order of the SMILES: C10, C6, C3, C18, C1, O4, C16, C27, C2, C20, C28, C7

Positions:
O1 -25.7 123.0 153.4
C2 35.7 -37.0 -222.4
H3 72.7 257.4 -234.7
H4 -87.4 -170.9 240.2
H5 192.6 30.1 -97.4
H6 -113.6 229.6 -87.5
C7 -100.9 -113.2 -55.2
H8 -130.2 -212.7 -22.8
H9 -58.5 -32.9 349.6
C10 26.7 -61.2 13.2
H11 -184.0 -43.8 -40.8
O12 77.4 -24.4 -333.6
H13 76.7 -130.8 287.7
Si14 32.3 213.7 -99.7
C15 -20.8 -87.9 264.1
O16 -69.3 -119.6 -194.1
H17 93.3 -146.0 30.7
C18 83.6 29.6 -95.3
C19 -7.1 3.5 145.6
H20 106.4 293.3 -1.1

Bonds of each atom but hydrogen, with their lengths:
O1: C19 121.2
C2: O12 119.4, O16 136.6, C18 151.3
C7: H8 108.7, C10 153.8, H11 109.2, O16 142.6
C10: C7 153.8, H17 109.2, C18 152.5, C19 151.2
O12: C2 119.4
Si14: H3 147.5, H6 147.3, C18 191.2, H20 146.8
C15: H4 109.1, H9 108.4, H13 109.1, C19 150.3
O16: C2 136.6, C7 142.6
C18: C2 151.3, H5 109.0, C10 152.5, Si14 191.2
C19: O1 121.2, C10 151.2, C15 150.3

Double bonds: O1=C19, C2=O12

SMILES: CC(=O)[C@H]1COC(=O)[C@H]1[SiH3]

Atoms in the order of the SMILES: C15, C19, O1, C10, C7, O16, C2, O12, C18, Si14

Positions:
N1 21.0 -29.0 -70.1
S2 -18.6 -138.0 199.6
N3 125.1 -98.6 121.6
C4 -64.1 19.3 275.4
H5 -159.8 2.0 324.5
S6 285.4 12.0 -54.4
H7 9.9 48.7 349.4
H8 -198.2 -29.2 -226.9
H9 -62.2 -63.8 -24.5
O10 -86.2 148.8 -191.2
H11 -116.7 43.2 -374.7
C12 -117.3 30.6 -267.2
C13 136.7 -38.4 -1.6
H14 101.6 60.6 -239.7
C15 6.7 41.0 -192.0
H16 212.3 -105.7 171.6
H17 -75.5 96.5 199.8

Bonds of each atom but hydrogen, with their lengths:
N1: H9 101.1, C13 134.8, C15 141.3
S2: N3 168.2, C4 180.4
N3: S2 168.2, C13 137.6, H16 100.8
C4: S2 180.4, H5 108.9, H7 108.7, H17 108.7
S6: C13 165.6
O10: C12 143.9, C15 142.3
C12: H8 108.4, O10 143.9, H11 108.2, C15 145.4
C13: N1 134.8, N3 137.6, S6 165.6
C15: N1 141.3, O10 142.3, C12 145.4, H14 108.0

Double bond: S6=C13

SMILES: CSNC(=S)N[C@H]1CO1

Atoms in the order of the SMILES: C4, S2, N3, C13, S6, N1, C15, C12, O10

Positions:
H1 57.5 291.9 -69.6
H2 352.1 -71.1 246.1
C3 -36.5 -102.1 -118.6
C4 -168.6 -55.6 -112.6
C5 -21.5 234.3 175.6
Cl6 -346.5 -238.6 -419.8
C7 -264.0 -98.0 -204.2
H8 149.5 -136.9 -16.5
H9 50.8 -73.1 317.6
H10 -196.8 13.4 -34.4
H11 -71.6 -304.8 -391.3
C12 -227.9 -187.0 -304.5
N13 -17.3 144.3 62.0
H14 -365.7 -62.4 -198.1
H15 232.5 131.8 177.7
C16 -98.1 -235.1 -313.3
H17 -110.0 297.1 165.9
C18 248.3 -82.9 219.1
H19 177.5 32.0 396.8
H20 223.5 -177.2 173.2
C21 175.5 40.0 173.4
C22 72.2 36.0 66.4
C23 -4.2 -193.1 -220.2
C24 145.0 -21.1 308.5
C25 -23.2 217.8 -63.6
C26 66.6 -67.7 -20.6
H27 -29.1 178.5 268.5
H28 96.8 -231.6 -226.1
H29 -14.5 150.2 -148.0
H30 -118.5 270.3 -71.0
H31 65.9 300.4 181.4

Bonds of each atom but hydrogen, with their lengths:
C3: C4 140.2, C23 140.2, C26 146.3
C4: C3 140.2, C7 138.9, H10 108.0
C5: N13 145.0, H17 109.0, H27 108.6, H31 109.7
Cl6: C12 173.3
C7: C4 138.9, C12 138.9, H14 107.9
C12: Cl6 173.3, C7 138.9, C16 138.7
N13: C5 145.0, C22 140.6, C25 145.6
C16: H11 107.9, C12 138.7, C23 138.7
C18: H2 107.9, H20 107.8, C21 150.0, C24 149.9
C21: H15 108.1, C18 150.0, C22 148.8, C24 151.4
C22: N13 140.6, C21 148.8, C26 135.5
C23: C3 140.2, C16 138.7, H28 108.2
C24: H9 108.0, C18 149.9, H19 108.0, C21 151.4
C25: H1 109.7, N13 145.6, H29 108.5, H30 109.1
C26: C3 146.3, H8 108.1, C22 135.5

Double bond: C22=C26
Aromatic bonds: C3:C4, C3:C23, C4:C7, C7:C12, C12:C16, C16:C23

SMILES: CN(C)/C(=C\c1ccc(Cl)cc1)C1CC1

Atoms in the order of the SMILES: C25, N13, C5, C22, C26, C3, C4, C7, C12, Cl6, C16, C23, C21, C18, C24